Computed positions (Å), relaxed molecules. Atoms in no particular order

atom,x (Å),y (Å),z (Å)
H1,0.24,2.44,-0.33
F2,-0.72,-2.04,1.46
H3,1.45,-1.24,-1.12
C4,0.55,-1.68,1.62
C5,0.66,0.71,-1.46
F6,1.32,-2.70,1.22
C7,-0.32,1.79,-1.01
C8,-1.51,1.27,-0.34
H9,-0.58,2.38,-1.89
F10,0.78,-1.46,2.90
C11,0.65,-0.61,-0.72
C12,-2.47,0.81,0.21
O13,1.28,0.57,1.28
O14,1.42,0.91,-2.38
C15,0.86,-0.43,0.76
H16,-3.32,0.41,0.71
H17,-0.30,-1.12,-0.89

Bonds of each atom but hydrogen, with their lengths:
F2: C4 1.33
C4: F2 1.33, F6 1.34, F10 1.32, C15 1.55
C5: C7 1.53, C11 1.51, O14 1.21
F6: C4 1.34
C7: H1 1.09, C5 1.53, C8 1.46, H9 1.09
C8: C7 1.46, C12 1.20
F10: C4 1.32
C11: H3 1.09, C5 1.51, C15 1.51, H17 1.09
C12: C8 1.20, H16 1.06
O13: C15 1.20
O14: C5 1.21
C15: C4 1.55, C11 1.51, O13 1.20

Double bonds: C5=O14, O13=C15
Triple bond: C8#C12

SMILES: C#CCC(=O)CC(=O)C(F)(F)F

Atoms in the order of the SMILES: C12, C8, C7, C5, O14, C11, C15, O13, C4, F6, F2, F10

atom,x (Å),y (Å),z (Å)
H1,0.62,-2.93,-0.04
H2,0.69,-0.87,-1.33
C3,-0.32,3.60,-1.27
H4,-2.09,-3.02,1.85
H5,-1.34,0.22,0.70
H6,2.79,3.21,-2.54
H7,-0.90,-3.84,0.03
H8,-1.05,4.39,-1.10
C9,0.10,-0.13,-0.81
H10,-1.57,2.04,-0.55
C11,-0.45,-2.89,-0.26
C12,-0.39,-2.23,2.82
H13,-2.17,-1.29,2.15
C14,0.34,1.27,-1.17
F15,1.17,5.19,-2.15
C16,0.90,3.91,-1.83
O17,-0.56,-2.84,3.86
H18,1.51,-1.62,3.18
H19,2.30,0.85,-1.95
N20,0.78,-1.62,2.50
C21,-0.60,2.28,-0.95
N22,-1.13,-1.82,0.44
C23,-1.52,-2.09,1.80
C24,-0.80,-0.52,0.12
H25,0.86,-1.04,1.68
C26,1.85,2.94,-2.09
H27,-0.58,-2.76,-1.33
C28,1.56,1.62,-1.76

Bonds of each atom but hydrogen, with their lengths:
C3: H8 1.09, C16 1.38, C21 1.39
C9: H2 1.08, C14 1.47, C24 1.35
C11: H1 1.09, H7 1.09, N22 1.45, H27 1.09
C12: O17 1.22, N20 1.36, C23 1.53
C14: C9 1.47, C21 1.40, C28 1.40
F15: C16 1.35
C16: C3 1.38, F15 1.35, C26 1.38
O17: C12 1.22
N20: C12 1.36, H18 1.00, H25 1.01
C21: C3 1.39, H10 1.08, C14 1.40
N22: C11 1.45, C23 1.44, C24 1.38
C23: H4 1.09, C12 1.53, H13 1.09, N22 1.44
C24: H5 1.08, C9 1.35, N22 1.38
C26: H6 1.08, C16 1.38, C28 1.39
C28: C14 1.40, H19 1.08, C26 1.39

Double bonds: C9=C24, C12=O17
Aromatic bonds: C3:C16, C3:C21, C14:C21, C14:C28, C16:C26, C26:C28

C24=C9 E: N22 and C14 on opposite sides

SMILES: CN(/C=C/c1ccc(F)cc1)CC(N)=O

Atoms in the order of the SMILES: C11, N22, C24, C9, C14, C28, C26, C16, F15, C3, C21, C23, C12, N20, O17